**Isomers, computed (gas phase, 298.15 K)**

C11H24N2OSSi (±0.3 kcal/mol)

| isomer | ΔH relative to the lowest isomer listed (kcal/mol) |
| --- | --- |
| C[Si](C)(C)N(N)[C@@H]1OCC[C@@H]2CSCC[C@@H]21 | 5.9 |
| C[Si](C)(C)N(N)[C@@H]1OCC[C@H]2CSCC[C@@H]21 | 4.0 |
| C[Si](C)(C)N(N)[C@@H]1OCC[C@H]2CSCC[C@H]21 | 1.4 |
| C[Si](C)(C)N(N)[C@@H]1OCC[C@@H]2CSCC[C@H]21 | 0.0 |

C8H12F3NO (±0.6 kcal/mol)

| isomer | ΔH relative to the lowest isomer listed (kcal/mol) |
| --- | --- |
| N[C@@]12CC[C@@H](OC(F)(F)F)[C@@H]1CC2 | 19.1 |
| C=CCCN(C)C(=O)CC(F)(F)F | 17.5 |
| CC(=O)[C@@H]1CNCC[C@H]1C(F)(F)F | 5.7 |
| NC[C@@H]1C[C@H](C(F)(F)F)CCC1=O | 0.0 |

C4H9NO2S (±0.4 kcal/mol)

| isomer | ΔH relative to the lowest isomer listed (kcal/mol) |
| --- | --- |
| O=N[C@@H](S)CCCO | 70.4 |
| CC(C)(S)C[N+](=O)[O-] | 69.4 |
| ON[C@@H]1CCSCO1 | 56.1 |
| C[S@@](=O)/C=C/OCN | 52.2 |
| N[C@@](O)(S)C[C@H]1CO1 | 38.3 |
| C[S@@](=O)CC(=N)CO | 38.2 |
| N=C(CS)OCCO | 23.4 |
| COC(=O)CNCS | 17.5 |
| CSCC(=O)OCN | 8.9 |
| CSCNCC(=O)O | 7.8 |
| O=C(CCO)NCS | 6.1 |
| NC[C@@H](S)CC(=O)O | 0.0 |

C10H14N2O2S (±0.2 kcal/mol)

| isomer | ΔH relative to the lowest isomer listed (kcal/mol) |
| --- | --- |
| C#C[C@@H]1SC[C@]2(OC)[C@@H](C(N)=O)CN[C@@H]12 | 8.2 |
| C#C[C@@H]1SC[C@@]2(OC)[C@@H](C(N)=O)CN[C@H]12 | 7.3 |
| C#C[C@@H]1SC[C@@]2(OC)[C@H](C(N)=O)CN[C@@H]12 | 0.6 |
| C#C[C@@H]1SC[C@@]2(OC)[C@@H]1NC[C@H]2C(N)=O | 0.0 |

C8H9NO (±0.2 kcal/mol)

| isomer | ΔH relative to the lowest isomer listed (kcal/mol) |
| --- | --- |
| N#C/C=C/[C@@H]1C[C@@H]1[C@H]1CO1 | 3.1 |
| N#C/C=C/[C@@H]1C[C@H]1[C@H]1CO1 | 1.9 |
| N#C/C=C/[C@@H]1C[C@@H]1[C@@H]1CO1 | 0.9 |
| N#C/C=C\[C@@H]1C[C@@H]1[C@@H]1CO1 | 0.0 |

C5H9NO3 (±0.19 kcal/mol)

| isomer | ΔH relative to the lowest isomer listed (kcal/mol) |
| --- | --- |
| COC[C@@H]1C[C@@H]1[N+](=O)[O-] | 2.1 |
| COC[C@@H]1C[C@H]1[N+](=O)[O-] | 0.0 |